Reaction energies, calculated (gas phase, 298.15 K, from a machine-learned potential, ±1.1 kcal/mol)

reaction: type | ΔH (kcal/mol)
- CC(C#CN1COC2COCCCNC2C1)c1cnns1 + chlorine, ClCl -> CC(C#CN1COC2(Cl)COCCCNC2C1)c1cnns1 + hydrogen chloride, Cl: chlorination of a saturated carbon | -33.0